Electron affinities of radicals (computed, isolated molecules, 298.15 K, ±0.5 kcal/mol)

radical	anion	electron affinity (kcal/mol)
[O]B(O)C1(Cl)CCC1	[O-]B(O)C1(Cl)CCC1	77.7